**Isomers, computed (gas phase, 298.15 K)**

**C7H9NO5 (±0.2 kcal/mol)**

isomer	ΔH relative to the lowest isomer listed (kcal/mol)
O=C(O)C[C@H]1CC[C@@H]([N+](=O)[O-])C1=O	1.2
O=C(O)C[C@H]1CC[C@H]([N+](=O)[O-])C1=O	0.0

**C7H14N4 (±0.5 kcal/mol)**

isomer	ΔH relative to the lowest isomer listed (kcal/mol)
CN(C)N1CCN(C#N)CC1	37.5
CN(C)c1cc(N(C)C)[nH]n1	18.1
CCCc1n[nH]nc1N(C)C	13.0
Cc1cn(CNC(C)C)nn1	9.9
CN(C)c1c[nH]c(N(C)C)n1	3.9
Cc1n[nH]nc1C(C)(C)CN	0.0

**C17H18S (±0.3 kcal/mol)**

isomer	ΔH relative to the lowest isomer listed (kcal/mol)
C1=C[C@H](Cc2ccccc2)[C@H](c2cccs2)CC1	1.2
C1=C[C@H](Cc2ccccc2)[C@@H](c2cccs2)CC1	0.0

**C6H13NO2S (±0.5 kcal/mol)**

isomer	ΔH relative to the lowest isomer listed (kcal/mol)
CC(C)(C)CSC[N+](=O)[O-]	64.5
CN(C)[C@H](O)/C=C/[S@](C)=O	48.5
CNS(=O)(=O)[C@@H]1C[C@H](C)C1	26.5
CS[C@H]1CN(CO)CCO1	26.1
CO/C(CCCO)=N/CS	23.9
COCCSC(=O)CCN	18.1
COC(=O)CSCN(C)C	16.3
CN(C)CSC(=O)CCO	15.6
CC(=O)OCSCN(C)C	13.0
C[C@H]1CCN(S(C)(=O)=O)C1	11.2
COCCSCNC(C)=O	10.7
CC(=O)NCSCCCO	0.0